Reaction energies (calculated, gas phase, 298.15 K, ±0.4 to 1 kcal/mol)

| reaction | reaction enthalpy (kcal/mol) | Gibbs energy of reaction (kcal/mol) |
| --- | --- | --- |
| O=C1CC(Cl)CN1F + ClCl (chlorine) -> O=C1CC(Cl)C(Cl)N1F + Cl (hydrogen chloride) | -29.6 | -28.9 |
| O=C1CC(Cl)CN1F + ClCl (chlorine) -> O=C1C(Cl)C(Cl)CN1F + Cl (hydrogen chloride) | -24.2 | -23.7 |
| O=C1CC(Cl)CN1F + O (water) -> O=C1CC(O)CN1F + Cl (hydrogen chloride) | 3.3 | 3.9 |
| O=C1CC(Cl)CN1F -> O=C1CC=CN1F + Cl (hydrogen chloride) | 13.8 | 3.1 |
| O=CC(=O)[N+](=O)[O-] + O (water) -> O=CC(=O)O + O=[NH+][O-] | -16.3 | -16.2 |
| O=CC(=O)[N+](=O)[O-] + C (methane) -> C=O (formaldehyde) + CC(=O)[N+](=O)[O-] | -5.1 | -6.1 |
| O=CC(=O)[N+](=O)[O-] + NO (hydroxylamine) -> O=C(C=NO)[N+](=O)[O-] + O (water) | -19.9 | -18.3 |
| O=CC(=O)[N+](=O)[O-] + 3 [H][H] (hydrogen) -> NC(=O)C=O + 2 O (water) | -137.7 | -133.7 |
| O=[N+]([O-])c1cc(-c2ccc(F)cc2)on1 + O[N+](=O)[O-] (nitric acid) -> O=[N+]([O-])c1cc(-c2ccc(F)c([N+](=O)[O-])c2)on1 + O (water) | -21.1 | -19.7 |
| O=[N+]([O-])c1cc(-c2ccc(F)cc2)on1 + ClCl (chlorine) -> O=[N+]([O-])c1cc(-c2ccc(F)cc2Cl)on1 + Cl (hydrogen chloride) | -26.1 | -25.3 |
| O=[N+]([O-])c1cc(-c2ccc(F)cc2)on1 + ClCl (chlorine) -> O=[N+]([O-])c1cc(-c2ccc(F)c(Cl)c2)on1 + Cl (hydrogen chloride) | -25.8 | -25.2 |
| O=[N+]([O-])c1cc(-c2ccc(F)cc2)on1 + 3 [H][H] (hydrogen) -> Nc1cc(-c2ccc(F)cc2)on1 + 2 O (water) | -119.8 | -116.5 |
| C=CCOCN(C)C + C (methane) -> C=C (ethylene) + CCOCN(C)C | 3.8 | 2.7 |
| C=CCOCN(C)C + C (methane) -> C=CC (propene) + COCN(C)C | 4.3 | 2.2 |
| C=CCOCN(C)C + Br (hydrogen bromide) -> CN(C)COCCCBr | -18.9 | -7.8 |
| C=CCOCN(C)C + Cl (hydrogen chloride) -> CN(C)COCCCCl | -16.7 | -5.7 |
| COCC=NCS(C)(=O)=O + C (methane) -> CC=NCS(C)(=O)=O + COC (dimethyl ether) | 3.1 | 1.1 |
| COCC=NCS(C)(=O)=O + ClCl (chlorine) -> COCC=NC(Cl)S(C)(=O)=O + Cl (hydrogen chloride) | -25.4 | -25.2 |
| COCC=NCS(C)(=O)=O + [H][H] (hydrogen) -> COCCNCS(C)(=O)=O | -22.6 | -13.6 |
| COCC=NCS(C)(=O)=O + C (methane) -> C=NCS(C)(=O)=O + CCOC | 6.8 | 4.4 |
| COC(=O)CC(=O)Nc1cccc(Cl)c1 + O[N+](=O)[O-] (nitric acid) -> COC(=O)CC(=O)Nc1cc(Cl)ccc1[N+](=O)[O-] + O (water) | -27.1 | -25.3 |
| COC(=O)CC(=O)Nc1cccc(Cl)c1 + O[N+](=O)[O-] (nitric acid) -> COC(=O)CC(=O)Nc1cc(Cl)cc([N+](=O)[O-])c1 + O (water) | -29.3 | -27.8 |
| COC(=O)CC(=O)Nc1cccc(Cl)c1 + O (water) -> COC(=O)CC(=O)O + Nc1cccc(Cl)c1 | 4.8 | 2.7 |
| COC(=O)CC(=O)Nc1cccc(Cl)c1 + C (methane) -> CC(=O)Nc1cccc(Cl)c1 + COC(C)=O (methyl acetate) | 3.1 | -1.0 |
| CC#CCCO -> C=CC#CC + O (water) | 7.9 | -3.2 |
| CC#CCCO + C (methane) -> C#CCCO ((2-hydroxyethyl)acetylene) + CC (ethane) | 6.8 | 7.1 |
| CC#CCCO + ClCl (chlorine) -> CC#CC(Cl)CO + Cl (hydrogen chloride) | -28.0 | -27.5 |
| CC#CCCO + ClCl (chlorine) -> OCCC#CCCl + Cl (hydrogen chloride) | -24.3 | -23.5 |